Bond dissociation enthalpy by substituent (computed, isolated molecules, 298.15 K, ±2 kJ/mol)

| substituent | molecule | product | bond dissociation enthalpy (kJ/mol) |
| --- | --- | --- | --- |
| methoxy | C=Cc1cnccc1OC | C=Cc1cn[c]cc1OC + [H] | 448.9 |
| methylthio | C=Cc1cnccc1SC | C=Cc1cn[c]cc1SC + [H] | 449.1 |
| amino | C=Cc1cnccc1N | C=Cc1cn[c]cc1N + [H] | 449.2 |
| benzyl | C=Cc1cnccc1Cc1ccccc1 | C=Cc1cn[c]cc1Cc1ccccc1 + [H] | 449.4 |
| cyclopropyl | C=Cc1cnccc1C1CC1 | C=Cc1cn[c]cc1C1CC1 + [H] | 449.7 |
| methyl | C=Cc1cnccc1C | C=Cc1cn[c]cc1C + [H] | 449.8 |
| ethyl | C=Cc1cnccc1CC | C=Cc1cn[c]cc1CC + [H] | 449.9 |
| hydroxymethyl | C=Cc1cnccc1CO | C=Cc1cn[c]cc1CO + [H] | 449.9 |
| tert-butyl | C=Cc1cnccc1C(C)(C)C | C=Cc1cn[c]cc1C(C)(C)C + [H] | 450.0 |
| H | C=Cc1cccnc1 | C=Cc1cc[c]nc1 + [H] | 450.2 |
| phenyl | C=Cc1cnccc1-c1ccccc1 | C=Cc1cn[c]cc1-c1ccccc1 + [H] | 450.6 |
| acetyl | C=Cc1cnccc1C(C)=O | C=Cc1cn[c]cc1C(C)=O + [H] | 451.7 |
| acetoxy | C=Cc1cnccc1OC(C)=O | C=Cc1cn[c]cc1OC(C)=O + [H] | 451.8 |
| ethynyl | C#Cc1ccncc1C=C | C#Cc1c[c]ncc1C=C + [H] | 452.1 |
| formyl | C=Cc1cnccc1C=O | C=Cc1cn[c]cc1C=O + [H] | 452.3 |
| fluoro | C=Cc1cnccc1F | C=Cc1cn[c]cc1F + [H] | 452.4 |
| methoxycarbonyl | C=Cc1cnccc1C(=O)OC | C=Cc1cn[c]cc1C(=O)OC + [H] | 452.6 |
| carboxy | C=Cc1cnccc1C(=O)O | C=Cc1cn[c]cc1C(=O)O + [H] | 453.0 |
| trifluoromethyl | C=Cc1cnccc1C(F)(F)F | C=Cc1cn[c]cc1C(F)(F)F + [H] | 453.4 |
| cyano | C=Cc1cnccc1C#N | C=Cc1cn[c]cc1C#N + [H] | 454.2 |